**Conformers, calculated (gas phase, atoms numbered as in the SMILES, hydrogens last, ±0.1 kcal/mol)**

N#CCC/C(F)=N/O

conformer,shape,energy above the lowest (kcal/mol)
1,C2-C3-C4-C5 177°; C3-C4-C5-F6 -63°; C5-N7-O8-H13 -179°,0.00
2,C2-C3-C4-C5 64°; C3-C4-C5-F6 59°; C5-N7-O8-H13 -178°,0.40
3,C2-C3-C4-C5 69°; C3-C4-C5-F6 -69°; C5-N7-O8-H13 -179°,1.46
4,C2-C3-C4-C5 -176°; C3-C4-C5-F6 64°; C5-N7-O8-H13 1°,2.39
5,C2-C3-C4-C5 66°; C3-C4-C5-F6 -72°; C5-N7-O8-H13 1°,3.20

13
N#CCC/C(F)=N/O conformer 1, 0.00 kcal/mol
N -0.5905 3.5918 -1.0209
C -0.6408 2.4421 -0.9150
C -0.6831 0.9900 -0.7545
C 0.2484 0.5303 0.3743
C 0.1384 -0.9347 0.5866
F -1.0673 -1.3530 0.9758
N 1.1063 -1.7288 0.4006
O 0.7528 -3.0500 0.6622
H -1.7095 0.6949 -0.5420
H -0.3924 0.5264 -1.6964
H 1.2830 0.7640 0.1399
H -0.0201 1.0423 1.2986
H 1.5747 -3.5152 0.4908

13
N#CCC/C(F)=N/O conformer 2, 0.40 kcal/mol
N -2.8197 -0.1051 -0.7659
C -1.7328 0.0577 -1.1234
C -0.3520 0.2741 -1.5555
C 0.5456 0.7406 -0.4028
C 0.6799 -0.2907 0.6569
F 1.1952 -1.4501 0.2415
N 0.3317 -0.0888 1.8561
O 0.5636 -1.2000 2.6603
H -0.3518 1.0221 -2.3461
H 0.0280 -0.6544 -1.9788
H 1.5350 0.9576 -0.8065
H 0.1516 1.6438 0.0546
H 0.2258 -0.9067 3.5094

13
N#CCC/C(F)=N/O conformer 3, 1.46 kcal/mol
N -1.1361 0.6958 -2.9373
C -0.5247 0.9584 -1.9926
C 0.2375 1.3177 -0.7963
C -0.3267 0.7105 0.4955
C -0.1635 -0.7647 0.5723
F -0.8954 -1.4675 -0.2856
N 0.6283 -1.3071 1.3993
O 0.6206 -2.6956 1.2899
H 0.2270 2.4034 -0.7124
H 1.2732 1.0098 -0.9349
H 0.2011 1.1379 1.3436
H -1.3849 0.9556 0.5861
H 1.2435 -2.9542 1.9724

13
N#CCC/C(F)=N/O conformer 4, 2.39 kcal/mol
N 1.3150 3.2163 -1.3987
C 0.7699 2.2104 -1.2358
C 0.0996 0.9343 -0.9952
C 0.4121 0.4072 0.4115
C -0.1895 -0.9293 0.6301
F 0.3064 -1.9069 -0.1642
N -1.1002 -1.1721 1.4727
O -1.5411 -2.4771 1.5375
H 0.4295 0.2231 -1.7511
H -0.9740 1.0743 -1.1146
H 1.4918 0.3369 0.5440
H 0.0177 1.0785 1.1693
H -1.0372 -2.9956 0.8943

N#CCC/C(F)=N\O

conformer,shape,energy above the lowest (kcal/mol)
1,C2-C3-C4-C5 180°; C3-C4-C5-F6 -96°; C5-N7-O8-H13 178°,0.00
2,C2-C3-C4-C5 65°; C3-C4-C5-F6 59°; C5-N7-O8-H13 177°,0.50
3,C2-C3-C4-C5 63°; C3-C4-C5-F6 -104°; C5-N7-O8-H13 178°,0.62
4,C2-C3-C4-C5 180°; C3-C4-C5-F6 1°; C5-N7-O8-H13 180°,0.84

13
N#CCC/C(F)=N\O conformer 1, 0.00 kcal/mol
N -2.1064 1.1563 2.5387
C -1.4222 1.0803 1.6104
C -0.5673 0.9458 0.4327
C -0.5372 -0.5083 -0.0618
C 0.3308 -0.6294 -1.2635
F -0.3038 -0.5810 -2.4334
N 1.5907 -0.7384 -1.3291
O 2.1317 -0.7431 -0.0334
H -0.9429 1.6073 -0.3468
H 0.4404 1.2667 0.6909
H -0.1408 -1.1489 0.7223
H -1.5399 -0.8415 -0.3184
H 3.0670 -0.8659 -0.2087

13
N#CCC/C(F)=N\O conformer 2, 0.50 kcal/mol
N -1.5916 -1.9444 1.3288
C -0.7226 -1.1855 1.3948
C 0.3782 -0.2235 1.4543
C 0.8213 0.2286 0.0572
C -0.2505 0.9803 -0.6468
F -0.6610 2.0743 0.0018
N -0.8294 0.7548 -1.7477
O -0.3276 -0.4059 -2.3465
H 0.0587 0.6316 2.0476
H 1.2159 -0.6901 1.9693
H 1.6844 0.8860 0.1646
H 1.1067 -0.6232 -0.5522
H -0.8825 -0.4831 -3.1252

13
N#CCC/C(F)=N\O conformer 3, 0.62 kcal/mol
N 0.1365 1.5871 2.6574
C -0.3495 1.2086 1.6795
C -0.9416 0.7325 0.4296
C 0.0993 0.5899 -0.6896
C 1.1358 -0.4314 -0.3688
F 2.3205 0.0440 -0.0025
N 1.0340 -1.6939 -0.3929
O -0.2681 -2.0535 -0.7840
H -1.4206 -0.2277 0.6110
H -1.7112 1.4388 0.1234
H 0.5951 1.5398 -0.8727
H -0.4181 0.2770 -1.5943
H -0.2121 -3.0112 -0.7961

13
N#CCC/C(F)=N\O conformer 4, 0.84 kcal/mol
N -0.6429 -1.1642 -3.3240
C -0.6944 -0.4707 -2.4009
C -0.7399 0.3863 -1.2175
C 0.0908 -0.2171 -0.0855
C 0.0787 0.6268 1.1452
F -0.6473 1.7438 1.0894
N 0.6717 0.4144 2.2419
O 1.3876 -0.7890 2.1541
H -0.3689 1.3727 -1.4889
H -1.7785 0.5051 -0.9146
H -0.2771 -1.2093 0.1756
H 1.1262 -0.3553 -0.3962
H 1.7940 -0.8435 3.0213